A distorted molecule: computed positions (Å), displacements from the relaxed shape (Å), forces (eV/Å, ±0.009) and work on the way back, half of force times distance (eV); atoms in the order of the SMILES, hydrogens last

C#CC/C=C\OCC(=C)c1ccc(C#N)cc1

Positions:
C1 -1.259 2.879 -1.171
C2 -1.283 2.519 0.106
C3 -0.733 2.329 1.384
C4 -1.573 1.009 1.761
C5 -0.932 -0.015 2.318
O6 0.277 -0.469 2.358
C7 0.756 -1.622 2.189
C8 0.413 -2.141 0.748
C9 -0.240 -3.174 0.671
C10 0.653 -0.882 -0.369
C11 -0.383 -1.135 -1.489
C12 0.094 -0.380 -2.437
C13 0.995 0.531 -2.368
C14 0.886 1.408 -3.647
N15 1.027 2.432 -4.317
C16 1.776 0.866 -1.399
C17 1.583 -0.191 -0.322
H18 -1.632 3.151 -2.111
H19 0.430 1.883 1.481
H20 -0.913 3.137 2.046
H21 -2.510 1.278 1.928
H22 -1.698 -0.957 2.611
H23 0.464 -2.311 3.028
H24 1.804 -1.663 2.326
H25 -0.322 -3.974 1.609
H26 -0.305 -3.649 -0.382
H27 -1.155 -2.029 -1.536
H28 -0.799 -0.437 -3.277
H29 2.584 1.518 -1.422
H30 2.329 -0.178 0.479

Displacements:
C1 0.073 -0.069 -0.063
C2 -0.211 -0.106 0.082
C3 0.009 0.101 -0.010
C4 -0.022 -0.042 -0.100
C5 0.081 0.071 0.026
O6 -0.065 -0.219 -0.031
C7 -0.017 -0.041 0.052
C8 0.032 -0.069 -0.019
C9 -0.139 0.136 0.057
C10 0.093 0.264 0.004
C11 -0.063 0.050 -0.032
C12 0.270 -0.066 0.087
C13 0.139 -0.094 0.146
C14 -0.083 -0.160 -0.059
N15 -0.015 0.096 0.135
C16 0.034 0.187 0.039
C17 -0.004 0.006 0.053
H18 -0.088 -0.088 -0.003
H19 0.112 -0.096 0.031
H20 -0.005 0.056 -0.009
H21 0.119 0.146 0.076
H22 -0.085 -0.026 0.000
H23 0.094 -0.050 0.134
H24 -0.051 -0.111 0.076
H25 -0.064 -0.021 0.139
H26 0.016 0.069 -0.020
H27 -0.008 -0.148 -0.089
H28 0.072 -0.100 0.073
H29 0.053 0.102 0.010
H30 0.062 -0.045 0.018

Forces:
C1 -0.369 -2.088 7.616
C2 1.243 3.489 -9.334
C3 1.894 -4.919 1.125
C4 6.259 2.325 0.851
C5 -5.761 -5.539 0.415
O6 1.217 8.916 1.230
C7 0.550 -7.011 -1.259
C8 4.265 9.746 2.376
C9 -2.887 -10.259 -1.514
C10 -16.133 -16.519 1.100
C11 2.444 -1.828 4.632
C12 -10.119 -4.649 -5.278
C13 1.619 6.707 -6.892
C14 2.189 5.101 -0.904
N15 -1.004 -5.323 2.866
C16 1.076 -3.238 4.271
C17 13.849 12.520 0.008
H18 -0.244 0.047 -0.798
H19 -2.814 1.802 -0.738
H20 -0.042 0.584 0.744
H21 -4.190 0.017 0.680
H22 1.583 2.373 -0.415
H23 -0.552 -0.160 -0.915
H24 1.403 0.729 -0.113
H25 -0.065 2.351 -2.557
H26 -0.754 0.544 1.774
H27 1.719 2.512 0.326
H28 3.084 0.678 0.821
H29 0.910 1.244 0.051
H30 -0.369 -0.151 -0.163

Work:
C1 0.181
C2 0.699
C3 0.246
C4 0.160
C5 0.425
O6 1.035
C7 -0.106
C8 0.291
C9 0.540
C10 2.928
C11 0.197
C12 1.442
C13 0.706
C14 0.472
N15 0.055
C16 0.201
C17 -0.010
H18 -0.010
H19 0.256
H20 -0.013
H21 0.222
H22 0.098
H23 0.083
H24 0.081
H25 0.200
H26 0.005
H27 0.207
H28 -0.107
H29 -0.088
H30 0.010

Sum of the work: 10.405 eV. Energy above the relaxed shape: 10.515 eV